# Conformers (computed, isolated molecules, atoms numbered as in the SMILES, hydrogens last, from a machine-learned potential, ±0.4 kJ/mol)

## C#CBCCC(C)=O

conformer  shape                                                 ΔE (kJ/mol)
1          C2-B3-C4-C5 -14°; B3-C4-C5-C6 165°; C4-C5-C6-C7 168°  0.00
2          C2-B3-C4-C5 166°; B3-C4-C5-C6 174°; C4-C5-C6-C7 93°   7.92

## C#CBCCC=C

conformer  shape                                                 ΔE (kJ/mol)
1          C2-B3-C4-C5 15°; B3-C4-C5-C6 69°; C4-C5-C6-C7 118°    0.00
2          C2-B3-C4-C5 3°; B3-C4-C5-C6 -180°; C4-C5-C6-C7 -119°  0.06
3          C2-B3-C4-C5 22°; B3-C4-C5-C6 74°; C4-C5-C6-C7 -116°   0.98
4          C2-B3-C4-C5 159°; B3-C4-C5-C6 -67°; C4-C5-C6-C7 116°  1.83

## C#CBCO

conformer  shape                                 ΔE (kJ/mol)
1          C2-B3-C4-O5 3°; B3-C4-O5-H10 -4°      0.00
2          C2-B3-C4-O5 -180°; B3-C4-O5-H10 180°  5.13
3          C2-B3-C4-O5 0°; B3-C4-O5-H10 -180°    5.77
4          C2-B3-C4-O5 -176°; B3-C4-O5-H10 -14°  6.67